**Tautomeric equilibria, calculated (gas phase, 298.15 K, from a machine-learned potential, ±0.03 eV)**

tautomer A: tautomer B, ΔH (A to B) (eV), ΔG (A to B) (eV), B at equilibrium (%)
C=C(O)C=CCC(C)(C)C: CC(=O)C=CCC(C)(C)C, -0.454, -0.476, >99
CC(=O)CC=CC(C)(C)C: CC(=O)C=CCC(C)(C)C, -0.105, -0.096, 98
CC(O)=CC=CC(C)(C)C: CC(=O)C=CCC(C)(C)C, -0.353, -0.361, >99
C=C(O)CC=CC(C)(C)C: CC(=O)C=CCC(C)(C)C, -0.591, -0.614, >99
C=C(O)OC=C(O)Nc1cccc(S(C)(=O)=O)c1: CC(=O)OCC(=O)Nc1cccc(S(C)(=O)=O)c1, -2.156, -2.207, >99
CC(=O)OCC(O)=Nc1cccc(S(C)(=O)=O)c1: CC(=O)OCC(=O)Nc1cccc(S(C)(=O)=O)c1, -0.519, -0.534, >99
C=C(O)OCC(O)=Nc1cccc(S(C)(=O)=O)c1: CC(=O)OCC(=O)Nc1cccc(S(C)(=O)=O)c1, -1.690, -1.715, >99
CC(=O)OC=C(O)Nc1cccc(S(C)(=O)=O)c1: CC(=O)OCC(=O)Nc1cccc(S(C)(=O)=O)c1, -1.066, -1.044, >99
N=C(C=C(O)O)OCc1ccc(C(F)(F)F)cc1: N=C(CC(=O)O)OCc1ccc(C(F)(F)F)cc1, -0.445, -0.490, >99
NC(=CC(=O)O)OCc1ccc(C(F)(F)F)cc1: N=C(CC(=O)O)OCc1ccc(C(F)(F)F)cc1, 0.074, 0.046, 14
CS(=O)(=O)CC=C(O)O: CS(=O)(=O)CCC(=O)O, -0.775, -0.795, >99